## Calculated conformers (isolated molecules, atoms numbered as in the SMILES, hydrogens last, ±0.1 kcal/mol)

### COC(=O)[C@@H]1CC[C@@H]([Si](C)(C)C)C[C@H]1C(=O)N[C@@]1(C)CCCCS1

conformer,shape,energy above the lowest (kcal/mol)
1,C1-O2-C3-O4 0°; O2-C3-C5-C6 -97°; C7-C8-Si9-C10 -61°; C13-C14-C15-O16 26°; C14-C15-N17-C18 -180°; C3 on C5 equatorial; Si9 on C8 equatorial; C15 on C14 equatorial; N17 on C18 equatorial; C19 on C18 axial; hydrogen bond N17-H···O4 2.26 Å,0.00
2,C1-O2-C3-O4 -2°; O2-C3-C5-C6 107°; C7-C8-Si9-C10 -178°; C13-C14-C15-O16 77°; C14-C15-N17-C18 -173°; C3 on C5 equatorial; Si9 on C8 equatorial; C15 on C14 equatorial; N17 on C18 equatorial; C19 on C18 axial,0.19
3,C1-O2-C3-O4 -3°; O2-C3-C5-C6 115°; C7-C8-Si9-C10 -57°; C13-C14-C15-O16 78°; C14-C15-N17-C18 -172°; C3 on C5 equatorial; Si9 on C8 equatorial; C15 on C14 equatorial; N17 on C18 equatorial; C19 on C18 axial,0.81
4,C1-O2-C3-O4 0°; O2-C3-C5-C6 -75°; C7-C8-Si9-C10 59°; C13-C14-C15-O16 70°; C14-C15-N17-C18 176°,2.99
5,C1-O2-C3-O4 2°; O2-C3-C5-C6 -62°; C7-C8-Si9-C10 174°; C13-C14-C15-O16 30°; C14-C15-N17-C18 -161°; hydrogen bond N17-H···O4 2.11 Å,4.06

### COC(=O)[C@@H]1CC[C@@H]([Si](C)(C)C)C[C@H]1C(=O)N[C@]1(C)CCCCS1

conformer,shape,energy above the lowest (kcal/mol)
1,C1-O2-C3-O4 -2°; O2-C3-C5-C6 113°; C7-C8-Si9-C10 -177°; C13-C14-C15-O16 82°; C14-C15-N17-C18 -175°; C3 on C5 equatorial; Si9 on C8 equatorial; C15 on C14 equatorial; N17 on C18 axial; C19 on C18 equatorial,0.00
2,C1-O2-C3-O4 0°; O2-C3-C5-C6 -72°; C7-C8-Si9-C10 60°; C13-C14-C15-O16 68°; C14-C15-N17-C18 -173°; C3 on C5 equatorial; Si9 on C8 equatorial; C15 on C14 equatorial; N17 on C18 equatorial; C19 on C18 axial,2.12
3,C1-O2-C3-O4 1°; O2-C3-C5-C6 -113°; C7-C8-Si9-C10 -56°; C13-C14-C15-O16 28°; C14-C15-N17-C18 -173°,4.45
4,C1-O2-C3-O4 -1°; O2-C3-C5-C6 -83°; C7-C8-Si9-C10 -176°; C13-C14-C15-O16 49°; C14-C15-N17-C18 -175°,4.93
5,C1-O2-C3-O4 0°; O2-C3-C5-C6 -70°; C7-C8-Si9-C10 -54°; C13-C14-C15-O16 66°; C14-C15-N17-C18 -173°,7.85

### COC(=O)[C@@H]1CC[C@H]([Si](C)(C)C)C[C@@H]1C(=O)N[C@@]1(C)CCCCS1

conformer,shape,energy above the lowest (kcal/mol)
1,C1-O2-C3-O4 0°; O2-C3-C5-C6 -59°; C7-C8-Si9-C10 -177°; C13-C14-C15-O16 24°; C14-C15-N17-C18 172°; C3 on C5 axial; Si9 on C8 equatorial; C15 on C14 equatorial; N17 on C18 axial; C19 on C18 equatorial,0.00
2,C1-O2-C3-O4 1°; O2-C3-C5-C6 -61°; C7-C8-Si9-C10 67°; C13-C14-C15-O16 -172°; C14-C15-N17-C18 -178°; C3 on C5 axial; Si9 on C8 equatorial; C15 on C14 equatorial; N17 on C18 axial; C19 on C18 equatorial,0.18
3,C1-O2-C3-O4 -1°; O2-C3-C5-C6 -40°; C7-C8-Si9-C10 68°; C13-C14-C15-O16 -16°; C14-C15-N17-C18 171°; hydrogen bond N17-H···O4 2.02 Å,1.81
4,C1-O2-C3-O4 9°; O2-C3-C5-C6 -145°; C7-C8-Si9-C10 -62°; C13-C14-C15-O16 -37°; C14-C15-N17-C18 171°; C3 on C5 axial; Si9 on C8 equatorial; C15 on C14 equatorial; N17 on C18 equatorial; C19 on C18 axial,2.14
5,C1-O2-C3-O4 3°; O2-C3-C5-C6 -110°; C7-C8-Si9-C10 -65°; C13-C14-C15-O16 40°; C14-C15-N17-C18 180°; C3 on C5 axial; Si9 on C8 equatorial; C15 on C14 equatorial; N17 on C18 equatorial; C19 on C18 axial,2.26

### C=CO[C@@H](C#CC)C=C

conformer,shape,energy above the lowest (kcal/mol)
1,C1-C2-O3-C4 -3°; C2-O3-C4-C5 73°; O3-C4-C8-C9 -129°,0.00
2,C1-C2-O3-C4 -3°; C2-O3-C4-C5 73°; O3-C4-C8-C9 122°,0.31
3,C1-C2-O3-C4 1°; C2-O3-C4-C5 161°; O3-C4-C8-C9 129°,1.38
4,C1-C2-O3-C4 -174°; C2-O3-C4-C5 -53°; O3-C4-C8-C9 6°,1.71
5,C1-C2-O3-C4 171°; C2-O3-C4-C5 64°; O3-C4-C8-C9 1°,1.78

### N#CC[C@@H](C#N)CS

conformer,shape,energy above the lowest (kcal/mol)
1,C2-C3-C4-C5 177°; C3-C4-C7-S8 -60°; C4-C7-S8-H14 -67°,0.00
2,C2-C3-C4-C5 177°; C3-C4-C7-S8 175°; C4-C7-S8-H14 65°,0.77
3,C2-C3-C4-C5 -72°; C3-C4-C7-S8 59°; C4-C7-S8-H14 -85°,1.15
4,C2-C3-C4-C5 -66°; C3-C4-C7-S8 61°; C4-C7-S8-H14 73°,1.42
5,C2-C3-C4-C5 64°; C3-C4-C7-S8 -60°; C4-C7-S8-H14 -66°,1.57

### ON[C@@H]1C[C@@H]2CC[C@@H]3CCC[C@H](NCc4cc[nH]c4)N[C@@H]3[C@@H]2C1

conformer,shape,energy above the lowest (kcal/mol)
1,H24-O1-N2-C3 -121°; O1-N2-C3-C4 72°; C11-C12-N13-C14 -66°; C12-N13-C14-C15 -142°; N13-C14-C15-C16 119°; hydrogen bond N20-H···O1 2.24 Å,0.00
2,H24-O1-N2-C3 -127°; O1-N2-C3-C4 -170°; C11-C12-N13-C14 86°; C12-N13-C14-C15 81°; N13-C14-C15-C16 75°,0.45
3,H24-O1-N2-C3 -118°; O1-N2-C3-C4 69°; C11-C12-N13-C14 159°; C12-N13-C14-C15 173°; N13-C14-C15-C16 47°,1.98
4,H24-O1-N2-C3 -120°; O1-N2-C3-C4 72°; C11-C12-N13-C14 135°; C12-N13-C14-C15 -66°; N13-C14-C15-C16 -70°,2.81
5,H24-O1-N2-C3 -126°; O1-N2-C3-C4 -166°; C11-C12-N13-C14 -68°; C12-N13-C14-C15 90°; N13-C14-C15-C16 41°,4.27